**Bond strengths, calculated (isolated molecules, 298.15 K, ±0.5 kcal/mol)**

Cc1nnc(OC#N)o1

| bond | radicals formed | bond dissociation enthalpy (kcal/mol) |
| --- | --- | --- |
| C-C | [CH3] + N#COc1nn[c]o1 | 118.6 |
| C-H | [CH2]c1nnc(OC#N)o1 + [H] | 92.6 |
| C-O | Cc1nn[c]o1 + N#C[O] | 79.2 |
| C-O | Cc1nnc([O])o1 + [C]#N | 70.4 |

Cc1nnc(P(C)C)[nH]1

| bond | radicals formed | bond dissociation enthalpy (kcal/mol) |
| --- | --- | --- |
| C-C | [CH3] + CP(C)c1nn[c][nH]1 | 112.2 |
| C-H | [CH2]P(C)c1nnc(C)[nH]1 + [H] | 99.5 |
| N-H | CC1=NN=C(P(C)C)[N]1 + [H] | 95.3 |
| C-P | Cc1nn[c][nH]1 + C[P]C | 93.6 |
| C-H | [CH2]c1nnc(P(C)C)[nH]1 + [H] | 92.0 |
| C-P | C[P]c1nnc(C)[nH]1 + [CH3] | 70.8 |

Cc1nnc(S(=O)(=O)c2nnc(Br)s2)s1

| bond | radicals formed | bond dissociation enthalpy (kcal/mol) |
| --- | --- | --- |
| C-C | [CH3] + O=S(=O)(c1nn[c]s1)c1nnc(Br)s1 | 109.1 |
| C-H | [CH2]c1nnc(S(=O)(=O)c2nnc(Br)s2)s1 + [H] | 91.6 |
| C-Br | Cc1nnc(S(=O)(=O)c2nn[c]s2)s1 + [Br] | 79.8 |
| C-S | Cc1nn[c]s1 + O=[S](=O)c1nnc(Br)s1 | 78.4 |
| C-S | Cc1nnc([S](=O)=O)s1 + Brc1nn[c]s1 | 77.3 |